Conformers (computed, gas phase, atoms numbered as in the SMILES, hydrogens last, ±0.1 kcal/mol)

**CO[C@H]1Cc2c(CCOC[C@@H]3CCCCCS3)ccc(N)c2S1**

conformer	shape	relative energy (kcal/mol)
1	C1-O2-C3-C4 174°; C5-C6-C7-C8 80°; C6-C7-C8-O9 62°; C7-C8-O9-C10 -179°; C8-O9-C10-C11 115°	0.00
2	C1-O2-C3-C4 -57°; C5-C6-C7-C8 -89°; C6-C7-C8-O9 64°; C7-C8-O9-C10 -174°; C8-O9-C10-C11 174°	2.27
3	C1-O2-C3-C4 175°; C5-C6-C7-C8 -81°; C6-C7-C8-O9 -63°; C7-C8-O9-C10 -176°; C8-O9-C10-C11 -177°	3.06
4	C1-O2-C3-C4 -55°; C5-C6-C7-C8 -87°; C6-C7-C8-O9 178°; C7-C8-O9-C10 177°; C8-O9-C10-C11 179°	3.97
5	C1-O2-C3-C4 175°; C5-C6-C7-C8 -81°; C6-C7-C8-O9 -180°; C7-C8-O9-C10 -79°; C8-O9-C10-C11 -178°	3.97

**CO[C@H]1Cc2c(F)cccc2[C@](NO)([C@H](C)Cl)C1**

conformer	shape	relative energy (kcal/mol)
1	C1-O2-C3-C4 162°; C11-C12-N13-O14 67°; C12-N13-O14-H29 -113°; C11-C12-C15-C16 -65°	0.00
2	C1-O2-C3-C4 71°; C11-C12-N13-O14 66°; C12-N13-O14-H29 -114°; C11-C12-C15-C16 -66°	0.12
3	C1-O2-C3-C4 67°; C11-C12-N13-O14 164°; C12-N13-O14-H29 101°; C11-C12-C15-C16 -56°	0.97
4	C1-O2-C3-C4 162°; C11-C12-N13-O14 -67°; C12-N13-O14-H29 -115°; C11-C12-C15-C16 -65°	1.97
5	C1-O2-C3-C4 -66°; C11-C12-N13-O14 67°; C12-N13-O14-H29 -113°; C11-C12-C15-C16 -65°	2.17